# Geometry, computed (isolated molecules, Å, at the energy minimum)

33
C10H11ClN6O4S
N 0.6127 -4.5245 1.3448
H -0.2100 1.5288 1.0185
H 0.4051 0.8963 -3.6254
O -0.8739 0.7420 -1.4551
C 0.3367 1.3863 -0.9983
N 1.5304 -2.6249 0.4154
C 1.5309 -1.3064 0.2276
S -3.7345 2.6750 -0.2856
C -0.4434 -1.0380 1.4568
H 2.1811 0.9868 -3.6228
Cl -1.7372 -3.1291 2.5966
C 1.2748 1.3313 -3.1366
H 2.3438 -0.9191 -0.3697
O -2.5622 -0.1547 1.4159
N -3.1657 0.7400 -1.6181
N -2.1375 2.4043 -0.3950
N -1.5096 -0.2105 2.0310
C 1.9103 1.7002 0.9240
C -0.4820 -2.3987 1.6765
O 1.3574 0.9092 -1.7811
C 0.6031 1.0568 0.4668
O -1.2526 0.3749 3.0702
C -2.0206 1.3254 -1.1362
H 0.2010 2.4663 -1.1247
C 0.5495 -3.1784 1.1283
H 1.8989 2.7701 0.7158
C 0.5679 -0.4297 0.7222
H 2.7639 1.2639 0.4108
H 1.2413 -5.0182 0.7368
H 1.2211 2.4210 -3.1925
H -0.2324 -4.9986 1.6067
H 2.0360 1.5612 1.9957
N -4.2041 1.3910 -1.2192
SMILES: CO[C@@H](Oc1nnsn1)[C@H](C)c1cnc(N)c(Cl)c1[N+](=O)[O-]

32
C12H16N4
H -1.2204 1.0735 4.5966
H -2.9641 0.8095 4.4758
C -0.6448 0.8977 -0.6232
C 0.9795 -0.0174 -2.1202
H -0.8589 1.6235 -1.3974
H 2.0457 -0.1459 1.2152
H 2.6657 -1.1403 -0.1027
C -2.1369 1.4266 4.1282
H 0.4120 -3.3722 0.2198
C -2.0310 1.3669 2.6452
H 1.7020 1.9586 -1.9090
C 1.2042 -0.8913 -3.1699
N 1.6201 1.1292 -2.4688
H -0.2153 -1.1588 0.9100
N -1.3711 1.1126 0.5619
C 0.3418 -2.6003 -0.5460
C -0.9674 0.9801 1.8806
H -0.6279 -2.6927 -1.0341
C 1.9179 -1.0928 0.6902
N 2.2433 1.0659 -3.6544
H 1.1230 -2.7905 -1.2798
C 0.5132 -1.2274 0.1031
H 2.3634 -0.4809 -5.0435
H -3.2115 1.7803 -0.2905
H 0.8270 -1.8906 -3.2779
H 0.0268 0.6707 2.1434
C 0.2267 -0.0975 -0.8575
N -3.0852 1.7389 1.8333
C 1.9838 -0.1634 -4.0878
H -2.3251 2.4469 4.4591
H 2.1161 -1.9034 1.3911
C -2.6524 1.5844 0.6095
SMILES: Cc1cn(/C=C(/c2ccn[nH]2)C(C)C)cn1

32
C9H18O4Si
H -0.5075 0.3293 1.1467
H -2.4436 -0.6483 -2.0013
O 2.2146 0.4270 -0.2463
H 0.6105 -0.3587 2.3005
H 1.5592 -1.3850 -3.3664
H 0.5479 -2.1951 0.6478
H 1.9091 -2.1108 -0.5023
C -0.6482 -3.3408 -1.9942
C 0.6897 -0.7949 -3.0748
H -1.3076 -3.4014 -2.8612
H -0.7358 2.9913 0.7945
O -1.6053 2.8531 1.2141
H 0.0265 -0.7229 -3.9382
H 0.2387 -3.9386 -2.2082
H -1.4988 0.4704 -1.0303
O -2.3353 2.0715 3.1561
H 1.9834 1.6630 2.3147
C 0.5434 0.3286 1.4534
H 1.5894 2.2067 0.1204
H 0.0580 1.7362 3.8332
C 1.3539 -0.2411 0.3084
O 1.0109 2.6227 0.7757
C 1.0055 -1.6104 -0.1515
Si -0.1942 -1.5695 -1.6326
H -2.2005 -0.9687 -0.2893
H 1.0385 0.2084 -2.8293
C 0.9818 1.7222 1.8817
C -1.4108 2.3915 2.4599
H 0.3718 3.3309 3.1435
H -1.1662 -3.7971 -1.1498
C -1.7162 -0.5870 -1.1897
C 0.0370 2.3176 2.9149
SMILES: C[Si](C)(C)CC(=O)C[C@@H](O)CC(=O)O

29
C10H18S
H -1.3310 -2.1957 2.4223
H 2.9204 0.6212 -0.1163
C -0.5197 0.7745 0.1955
C 0.2903 2.2605 -1.6738
H 0.1018 2.5931 -2.6956
H -1.1234 -3.4994 1.2654
S 1.2503 -0.6444 1.8400
C -0.7803 1.2703 -1.2288
H -1.7666 1.7363 -1.2763
H 1.0772 -2.6708 0.6077
H 2.4434 2.3901 -1.8256
H -1.1439 -1.7587 -0.5946
H -0.8007 0.4147 -1.9133
C -1.6610 -0.1016 0.7247
C -1.6038 -1.5966 0.3847
H 1.7749 0.8332 -2.2820
H 0.2341 3.1474 -1.0356
H -2.5944 0.3178 0.3421
H -0.4664 1.6586 0.8416
C 1.9460 1.1077 -0.1614
H -1.7059 -0.0070 1.8108
C 0.8590 0.1133 0.2368
H 0.8792 -0.7105 -0.4844
C -0.9029 -2.4438 1.4482
H 0.9936 -2.9167 2.3457
C 1.6832 1.6530 -1.5630
C 0.6106 -2.3083 1.5262
H 1.9621 1.9294 0.5611
H -2.6262 -1.9676 0.2981
SMILES: C1CC[C@@H]2CCCC[C@H]2SC1

37
C10H15F2N5O4S
N 2.1050 1.4387 0.6831
O 3.1136 1.0187 2.6875
C -0.9246 -0.3562 -0.3292
H -2.1025 -2.9488 -2.7349
F -0.6245 -3.0540 -4.0833
H -0.8103 -0.5432 4.0719
H -2.3271 -2.5460 1.7745
C 4.1596 2.5922 1.2249
C 3.0832 1.6154 1.6300
O -1.8920 1.0339 -2.2575
O -3.7731 -1.1839 1.4476
C 0.9550 0.6465 0.7986
H 3.8431 3.2671 0.4327
H -4.1184 -0.6891 0.6995
N -1.2344 -0.9756 3.2689
C -1.0962 -2.5853 -2.9134
H 1.1774 2.2886 -2.7855
H 2.0965 2.0563 -0.1199
N 0.8520 0.6722 -1.6721
H 4.4569 3.1620 2.0999
H 5.0248 2.0275 0.8804
C -1.4199 -0.8760 0.8686
H 0.9446 0.4863 2.9289
C -2.5837 -1.8247 1.0007
N -1.0634 -1.1702 -2.9564
H -0.1368 -0.7616 -3.0681
C 0.4308 0.2293 2.0162
S -1.8908 -0.3215 -1.8185
C 0.2886 0.3362 -0.3922
H -0.1064 2.3888 -1.8360
H 1.8338 0.4142 -1.6155
C -0.7392 -0.5260 2.0531
N 0.8799 2.1392 -1.8253
H -2.7582 -2.3690 0.0800
F -0.2749 -3.0843 -1.9466
H -2.2406 -0.9909 3.3303
O -3.1275 -1.0066 -1.6226
SMILES: CC(=O)Nc1cc(N)c(CO)c(S(=O)(=O)NC(F)F)c1NN

21
C10H7F3O
C -3.0567 1.6912 -0.6986
F -2.7425 0.7680 0.2087
H 3.6097 -0.7919 2.2037
H -1.5415 0.4950 -3.3152
F -2.3758 2.7946 -0.3996
C 2.6807 -0.9222 1.6671
C 0.2870 -1.2463 0.2857
O -2.8344 1.2705 -1.9618
C -1.5407 0.8751 -2.3066
C 1.9264 -2.0749 1.8470
C 0.7280 -2.2332 1.1534
C 2.2392 0.0682 0.7969
H 2.2659 -2.8458 2.5237
C -0.4794 0.9453 -1.5538
H -0.6471 -1.3639 -0.2471
C 1.0416 -0.0845 0.0973
H 1.2229 1.8732 -0.8488
H 0.1363 -3.1264 1.2948
C 0.6018 0.9839 -0.8098
F -4.3460 1.9565 -0.5949
H 2.8247 0.9678 0.6579
SMILES: FC(F)(F)OC=C=Cc1ccccc1